Molecules relaxed and distorted: calculated positions (Å); atoms in the order of the SMILES, hydrogens last

Nc1ccc(/C=C/C=N/B(O)O)cc1

28.0 kJ/mol higher:
atom x y z
N1 -4.383 -0.193 -2.892
C2 -3.184 -0.253 -2.190
C3 -2.485 -1.455 -2.069
C4 -1.322 -1.514 -1.318
C5 -0.816 -0.389 -0.660
C6 0.407 -0.511 0.120
C7 0.973 0.523 0.866
C8 2.226 0.160 1.586
N9 2.824 1.039 2.297
B10 4.037 0.651 3.005
O11 4.939 1.607 3.373
O12 4.289 -0.651 3.324
C13 -1.526 0.812 -0.788
C14 -2.686 0.881 -1.536
H15 -4.497 -0.901 -3.597
H16 -4.629 0.721 -3.232
H17 -2.859 -2.343 -2.563
H18 -0.792 -2.454 -1.238
H19 0.879 -1.490 0.094
H20 0.607 1.445 0.951
H21 2.611 -0.863 1.487
H22 4.628 2.474 3.108
H23 5.118 -0.744 3.794
H24 -1.167 1.706 -0.299
H25 -3.221 1.819 -1.617

Relaxed:
atom x y z
N1 -4.383 -0.193 -2.892
C2 -3.184 -0.253 -2.190
C3 -2.485 -1.455 -2.069
C4 -1.322 -1.514 -1.318
C5 -0.816 -0.389 -0.660
C6 0.407 -0.511 0.120
C7 1.004 0.443 0.859
C8 2.226 0.160 1.586
N9 2.824 1.039 2.297
B10 4.037 0.651 3.005
O11 4.939 1.607 3.373
O12 4.289 -0.651 3.324
C13 -1.526 0.812 -0.788
C14 -2.686 0.881 -1.536
H15 -4.497 -0.901 -3.597
H16 -4.629 0.721 -3.232
H17 -2.859 -2.343 -2.563
H18 -0.792 -2.454 -1.238
H19 0.879 -1.490 0.094
H20 0.607 1.445 0.951
H21 2.611 -0.863 1.487
H22 4.628 2.474 3.108
H23 5.118 -0.744 3.794
H24 -1.167 1.706 -0.299
H25 -3.221 1.819 -1.617

O=C(/C=C\[C@@H](O)c1ccc(F)cc1)CO

174.3 kJ/mol higher:
atom x y z
O1 0.920 -2.792 0.352
C2 0.772 -2.394 1.498
C3 -0.043 -1.227 1.866
C4 -0.436 -0.276 1.006
C5 -0.113 -0.243 -0.476
O6 -0.852 -1.227 -1.171
C7 -0.411 1.113 -1.061
C8 -1.389 1.286 -2.034
C9 -1.656 2.552 -2.549
C10 -0.931 3.628 -2.076
F11 -1.184 4.852 -2.572
C12 0.050 3.491 -1.111
C13 0.303 2.222 -0.607
C14 1.262 -3.347 2.462
O15 2.202 -4.212 2.159
H16 -0.314 -1.143 2.911
H17 -1.037 0.542 1.389
H18 0.958 -0.442 -0.592
H19 -0.447 -2.066 -0.922
H20 -1.936 0.427 -2.391
H21 -2.410 2.707 -3.307
H22 0.598 4.358 -0.774
H23 1.073 2.096 0.144
H24 0.672 -3.468 3.322
H25 2.083 -2.424 3.170
H26 2.074 -4.229 1.201

Relaxed:
atom x y z
O1 0.920 -2.792 0.352
C2 0.772 -2.394 1.498
C3 -0.043 -1.227 1.866
C4 -0.436 -0.276 1.006
C5 -0.113 -0.243 -0.476
O6 -0.852 -1.227 -1.171
C7 -0.411 1.113 -1.061
C8 -1.389 1.286 -2.034
C9 -1.656 2.552 -2.549
C10 -0.931 3.628 -2.076
F11 -1.184 4.852 -2.572
C12 0.050 3.491 -1.111
C13 0.303 2.222 -0.607
C14 1.451 -3.135 2.625
O15 2.202 -4.212 2.159
H16 -0.314 -1.143 2.911
H17 -1.037 0.542 1.389
H18 0.958 -0.442 -0.592
H19 -0.447 -2.066 -0.922
H20 -1.936 0.427 -2.391
H21 -2.410 2.707 -3.307
H22 0.598 4.358 -0.774
H23 1.073 2.096 0.144
H24 0.672 -3.468 3.322
H25 2.083 -2.424 3.170
H26 2.074 -4.229 1.201

N#CC/C=C\[C@@H](C=O)c1ccncc1

141.9 kJ/mol higher:
atom x y z
N1 0.201 -1.464 -2.951
C2 -0.560 -0.805 -2.482
C3 -1.598 -0.003 -1.828
C4 -1.164 1.346 -1.545
C5 -0.003 1.753 -0.926
C6 1.018 0.749 -0.347
C7 2.126 1.485 0.329
O8 2.166 2.739 0.421
C9 0.380 -0.220 0.672
C10 -0.374 0.197 1.668
C11 -0.829 -0.750 2.533
N12 -0.545 -2.022 2.484
C13 0.179 -2.461 1.485
C14 0.587 -1.572 0.580
H15 -1.888 -0.531 -0.924
H16 -2.411 0.003 -2.397
H17 -1.770 2.255 -1.974
H18 0.292 2.753 -0.775
H19 1.470 0.185 -1.103
H20 2.938 0.838 0.688
H21 -0.550 1.232 1.881
H22 -1.474 -0.430 3.366
H23 0.427 -3.547 1.339
H24 1.274 -1.981 -0.276

Relaxed:
atom x y z
N1 0.271 -1.448 -2.977
C2 -0.568 -0.822 -2.485
C3 -1.595 -0.010 -1.830
C4 -1.134 1.404 -1.556
C5 -0.014 1.744 -0.917
C6 1.002 0.782 -0.365
C7 2.146 1.510 0.326
O8 2.214 2.704 0.463
C9 0.438 -0.214 0.627
C10 -0.343 0.215 1.699
C11 -0.822 -0.723 2.602
N12 -0.580 -2.035 2.509
C13 0.176 -2.436 1.487
C14 0.706 -1.575 0.530
H15 -1.871 -0.514 -0.901
H16 -2.476 -0.004 -2.470
H17 -1.788 2.190 -1.908
H18 0.209 2.793 -0.774
H19 1.462 0.209 -1.178
H20 2.932 0.844 0.721
H21 -0.581 1.264 1.825
H22 -1.433 -0.410 3.439
H23 0.364 -3.499 1.421
H24 1.293 -1.965 -0.290

CC(=O)C/C(=N\O)c1ccco1

512.6 kJ/mol higher:
atom x y z
C1 0.048 -0.770 2.601
C2 0.645 0.341 1.915
O3 0.620 1.519 1.975
C4 1.427 -0.225 0.614
C5 0.489 -0.577 -0.378
N6 0.072 -1.850 -0.731
O7 1.046 -2.719 0.220
C8 -0.199 0.320 -1.265
C9 -0.395 1.673 -1.280
C10 -1.325 2.207 -2.059
C11 -1.670 0.925 -2.804
O12 -1.105 -0.110 -2.227
H13 0.839 -1.381 3.187
H14 -0.549 -0.323 3.465
H15 -0.565 -1.322 2.014
H16 1.767 0.784 0.090
H17 2.053 -0.832 0.915
H18 0.775 -3.528 -0.212
H19 0.289 2.298 -0.349
H20 -1.587 3.048 -2.285
H21 -2.519 0.842 -3.590

Relaxed:
atom x y z
C1 0.006 -0.742 2.654
C2 0.655 0.340 1.837
O3 0.607 1.509 2.145
C4 1.398 -0.107 0.584
C5 0.451 -0.653 -0.449
N6 0.250 -1.901 -0.685
O7 1.023 -2.715 0.154
C8 -0.312 0.311 -1.219
C9 -0.387 1.668 -1.112
C10 -1.320 2.092 -2.107
C11 -1.734 0.964 -2.734
O12 -1.134 -0.133 -2.207
H13 0.776 -1.409 3.043
H14 -0.557 -0.303 3.470
H15 -0.644 -1.350 2.023
H16 1.925 0.755 0.183
H17 2.111 -0.885 0.849
H18 0.808 -3.592 -0.171
H19 0.138 2.279 -0.398
H20 -1.637 3.097 -2.321
H21 -2.420 0.777 -3.539

C#CC/N=C\CN

Relaxed:
atom x y z
C1 0.218 2.569 -1.171
C2 0.900 1.654 -0.781
C3 1.712 0.525 -0.325
N4 1.251 -0.764 -0.854
C5 0.115 -1.192 -0.473
C6 -0.869 -0.547 0.464
N7 -1.711 -1.577 1.064
H8 -0.371 3.379 -1.519
H9 2.737 0.670 -0.660
H10 1.726 0.510 0.768
H11 -0.209 -2.149 -0.877
H12 -1.502 0.118 -0.125
H13 -0.346 0.088 1.188
H14 -2.472 -1.156 1.576
H15 -1.181 -2.127 1.726

106.9 kJ/mol higher:
atom x y z
C1 0.218 2.569 -1.171
C2 0.900 1.654 -0.781
C3 1.712 0.525 -0.325
N4 1.251 -0.764 -0.854
C5 0.115 -1.192 -0.473
C6 -0.869 -0.547 0.464
N7 -1.711 -1.577 1.064
H8 -0.371 3.379 -1.519
H9 2.737 0.670 -0.660
H10 1.726 0.510 0.768
H11 -0.209 -2.149 -0.877
H12 -1.502 0.118 -0.125
H13 -0.346 0.088 1.188
H14 -2.472 -1.156 1.576
H15 -1.022 -2.292 1.925

N#Cc1ccc([C@@H]2N[C@@H]2c2ccncc2)cc1

Relaxed:
atom x y z
N1 4.029 3.451 1.675
C2 3.398 2.657 1.115
C3 2.620 1.672 0.422
C4 2.817 0.315 0.689
C5 2.063 -0.631 0.014
C6 1.108 -0.240 -0.926
C7 0.305 -1.285 -1.612
N8 -0.864 -0.851 -2.375
C9 -1.081 -1.636 -1.159
C10 -1.715 -0.958 -0.002
C11 -1.838 -1.627 1.213
C12 -2.410 -0.967 2.292
N13 -2.862 0.290 2.239
C14 -2.744 0.919 1.068
C15 -2.186 0.348 -0.070
C16 0.920 1.113 -1.189
C17 1.672 2.070 -0.521
H18 3.553 0.015 1.421
H19 2.212 -1.682 0.222
H20 0.879 -2.115 -2.005
H21 -0.989 -1.426 -3.198
H22 -1.349 -2.679 -1.277
H23 -1.493 -2.646 1.323
H24 -2.514 -1.468 3.245
H25 -3.119 1.934 1.037
H26 -2.123 0.900 -0.995
H27 0.183 1.407 -1.922
H28 1.531 3.121 -0.724

1106.7 kJ/mol higher:
atom x y z
N1 4.082 3.476 1.661
C2 3.363 2.605 1.161
C3 2.684 1.629 0.579
C4 2.784 0.437 0.775
C5 2.116 -0.685 0.019
C6 1.088 -0.349 -0.931
C7 0.413 -1.273 -1.596
N8 -0.873 -0.835 -2.243
C9 -1.170 -1.578 -1.091
C10 -1.647 -1.124 -0.019
C11 -1.779 -1.697 1.170
C12 -2.443 -0.871 2.108
N13 -2.697 0.235 2.126
C14 -2.675 0.945 0.923
C15 -2.259 0.420 -0.010
C16 0.972 0.994 -1.280
C17 1.619 2.114 -0.522
H18 3.620 0.019 1.473
H19 2.241 -1.582 0.067
H20 0.865 -2.041 -2.040
H21 -1.060 -1.614 -2.988
H22 -1.507 -2.746 -1.231
H23 -1.358 -2.588 1.375
H24 -2.560 -1.605 3.293
H25 -2.976 2.000 0.885
H26 -2.115 1.099 -0.873
H27 0.074 1.357 -1.923
H28 1.536 3.168 -0.638

C#Cc1cccc(C(=O)O)c1

24.1 kJ/mol higher:
atom x y z
C1 -0.435 -2.645 -2.716
C2 -0.369 -1.945 -1.746
C3 -0.167 -1.170 -0.538
C4 -0.222 -1.730 0.725
C5 -0.079 -0.935 1.843
C6 0.131 0.486 1.712
C7 0.161 1.034 0.451
C8 0.385 2.496 0.355
O9 0.487 3.202 1.320
O10 0.412 2.900 -0.902
C11 0.021 0.204 -0.685
H12 -0.541 -3.248 -3.591
H13 -0.384 -2.789 0.842
H14 -0.142 -1.428 2.812
H15 0.187 1.049 2.567
H16 0.560 3.857 -0.834
H17 0.053 0.689 -1.673

Relaxed:
atom x y z
C1 -0.445 -2.658 -2.707
C2 -0.322 -1.974 -1.720
C3 -0.178 -1.158 -0.554
C4 -0.238 -1.726 0.722
C5 -0.100 -0.932 1.852
C6 0.099 0.436 1.724
C7 0.159 1.009 0.454
C8 0.370 2.474 0.362
O9 0.493 3.210 1.309
O10 0.410 2.920 -0.910
C11 0.023 0.219 -0.683
H12 -0.554 -3.259 -3.574
H13 -0.394 -2.792 0.816
H14 -0.149 -1.380 2.833
H15 0.207 1.074 2.588
H16 0.548 3.873 -0.851
H17 0.069 0.665 -1.664